Computed positions (Å), a relaxed molecule. Atoms in no particular order

atom x y z
C1 3.55 -1.36 -0.03
C2 -3.15 1.44 0.44
C3 -2.11 0.56 -0.16
H4 -0.44 1.58 0.57
C5 1.53 0.04 -0.43
H6 3.14 -0.33 -1.80
C7 2.55 -0.86 -1.04
H8 1.89 0.87 0.17
O9 3.70 -0.94 1.09
H10 -2.48 -0.29 -0.73
H11 -2.66 2.27 0.96
H12 4.94 -2.59 0.15
N13 -4.04 0.65 1.29
O14 4.32 -2.35 -0.54
C15 0.21 -0.13 -0.60
H16 2.10 -1.71 -1.53
H17 -3.53 0.30 2.09
H18 -0.15 -0.97 -1.19
H19 -4.79 1.22 1.65
H20 -3.77 1.88 -0.35
C21 -0.80 0.74 -0.01

Bonds of each atom but hydrogen, with their lengths:
C1: C7 1.51, O9 1.21, O14 1.35
C2: C3 1.49, H11 1.10, N13 1.46, H20 1.10
C3: C2 1.49, H10 1.09, C21 1.33
C5: C7 1.49, H8 1.09, C15 1.34
C7: C1 1.51, C5 1.49, H6 1.10, H16 1.08
O9: C1 1.21
N13: C2 1.46, H17 1.01, H19 1.01
O14: C1 1.35, H12 0.96
C15: C5 1.34, H18 1.09, C21 1.46
C21: C3 1.33, H4 1.08, C15 1.46

Double bonds: C1=O9, C3=C21, C5=C15

C3=C21 E: C2 and C15 on opposite sides
C15=C5 E: C21 and C7 on opposite sides

SMILES: NC/C=C/C=C/CC(=O)O

Atoms in the order of the SMILES: N13, C2, C3, C21, C15, C5, C7, C1, O9, O14